## Calculated conformers of C[C@@H]1CCN[C@@H](NC(=O)n2cnc(F)n2)[C@@H]1/C=N/O (gas phase, atoms numbered as in the SMILES, hydrogens last, ±0.1 kcal/mol)

conformer: shape, energy above the lowest (kcal/mol)
1: N5-C6-N7-C8 -159°; C6-N7-C8-O9 -3°; N7-C8-N10-C11 179°; C6-C16-C17-N18 9°; C17-N18-O19-H34 179°; C1 on C2 equatorial; N7 on C6 axial; C17 on C16 axial, 0.00
2: N5-C6-N7-C8 -101°; C6-N7-C8-O9 5°; N7-C8-N10-C11 -179°; C6-C16-C17-N18 -11°; C17-N18-O19-H34 -180°; C1 on C2 axial; N7 on C6 equatorial; C17 on C16 equatorial, 1.05
3: N5-C6-N7-C8 -96°; C6-N7-C8-O9 -162°; N7-C8-N10-C11 -169°; C6-C16-C17-N18 119°; C17-N18-O19-H34 179°; C1 on C2 equatorial; N7 on C6 axial; C17 on C16 axial; hydrogen bond N5-H···N15 2.30 Å, 2.18
4: N5-C6-N7-C8 71°; C6-N7-C8-O9 0°; N7-C8-N10-C11 -179°; C6-C16-C17-N18 115°; C17-N18-O19-H34 -179°; C1 on C2 equatorial; N7 on C6 axial; C17 on C16 axial; hydrogen bond N7-H···N15 2.14 Å, 2.51